Reaction thermochemistry (calculated, gas phase, 298.15 K, ±2 kJ/mol):

| reaction | type | heat of reaction (kJ/mol) | Gibbs energy of reaction (kJ/mol) |
| --- | --- | --- | --- |
| NCSC(=O)CBr + chlorine (ClCl) = NC(Cl)SC(=O)CBr + hydrogen chloride (Cl) | chlorination of a saturated carbon | -113.0 | -110.0 |
| NCSC(=O)CBr + chlorine (ClCl) = NCSC(=O)C(Cl)Br + hydrogen chloride (Cl) | chlorination of a saturated carbon | -97.2 | -94.2 |
| NCSC(=O)CBr + methane (C) = bromoethane (CCBr) + NCSC=O | exchange of groups with methane | 22.3 | 14.7 |
| NCSC(=O)CBr + hydrogen chloride (Cl) = NCSC(=O)CCl + hydrogen bromide (Br) | exchange of bromine for chlorine | 12.2 | 11.1 |
| NCSC(=O)CBr + ammonia (N) = NCSC(=O)CN + hydrogen bromide (Br) | exchange of bromine for amino | 4.4 | 5.1 |
| NCSC(=O)CBr + hydrogen peroxide (OO) = NCS(=O)C(=O)CBr + water (O) | oxidation of the sulfur atom with hydrogen peroxide | -169.5 | -165.0 |
| N#CCCC(CCN)c1ccccc1 + nitric acid (O[N+](=O)[O-]) = N#CCCC(CCN)c1cccc([N+](=O)[O-])c1 + water (O) | nitration of the aromatic ring with nitric acid | -135.0 | -127.8 |
| N#CCCC(CCN)c1ccccc1 + chlorine (ClCl) = N#CCCC(Cl)(CCN)c1ccccc1 + hydrogen chloride (Cl) | chlorination of a saturated carbon | -124.3 | -116.0 |
| N#CCCC(CCN)c1ccccc1 + chlorine (ClCl) = N#CCCC(CCN)c1ccc(Cl)cc1 + hydrogen chloride (Cl) | chlorination of the aromatic ring | -123.1 | -121.7 |
| N#CCCC(CCN)c1ccccc1 + chlorine (ClCl) = N#CCCC(CCN)c1cccc(Cl)c1 + hydrogen chloride (Cl) | chlorination of the aromatic ring | -123.5 | -120.2 |
| N#CCCC(CCN)c1ccccc1 + chlorine (ClCl) = N#CC(Cl)CC(CCN)c1ccccc1 + hydrogen chloride (Cl) | chlorination of a saturated carbon | -97.5 | -94.4 |
| N#CCCC(CCN)c1ccccc1 + methane (C) = acetonitrile (CC#N) + CCC(CCN)c1ccccc1 | exchange of groups with methane | 9.4 | 2.8 |
| N#CCCC(CCN)c1ccccc1 + nitric acid (O[N+](=O)[O-]) = N#CCCC(CCN)c1ccc([N+](=O)[O-])cc1 + water (O) | nitration of the aromatic ring with nitric acid | -128.6 | -122.0 |
| N#CCCC(CCN)c1ccccc1 + methane (C) = CCCN + N#CCCCc1ccccc1 | exchange of groups with methane | 14.5 | 3.5 |
| CC#C[Si](C)(C)C + chlorine (ClCl) = C[Si](C)(C)C#CCCl + hydrogen chloride (Cl) | chlorination of a saturated carbon | -99.5 | -98.4 |
| CC#C[Si](C)(C)C + chlorine (ClCl) = CC#C[Si](C)(C)CCl + hydrogen chloride (Cl) | chlorination of a saturated carbon | -107.7 | -108.7 |
| CC#C[Si](C)(C)C + hydrogen ([H][H]) = CC=C[Si](C)(C)C | hydrogenation of the C#C bond to C=C | -126.6 | -89.1 |
| CC#C[Si](C)(C)C + methane (C) = trimethylsilylacetylene (C#C[Si](C)(C)C) + ethane (CC) | exchange of groups with methane | 32.6 | 33.7 |